Calculated conformers of C#CN1CCN(C=C)CC1 (isolated molecules, atoms numbered as in the SMILES, hydrogens last, from a machine-learned potential, ±0.4 kJ/mol):

conformer	shape	energy above the lowest (kJ/mol)
1	C5-N6-C7-C8 -143°	0.0
2	C5-N6-C7-C8 143°	2.7
3	C5-N6-C7-C8 -155°	24.8
4	C5-N6-C7-C8 -11°	25.1